Conformers, calculated (isolated molecules, atoms numbered as in the SMILES, hydrogens last, ±0.004 eV)

**C[C@@H]1[C@H](NO)COCC[C@@H]1Nc1ccsc1**

{"conformer": "1", "shape": "C2-C3-N4-O5 -57°; C3-N4-O5-H23 -81°; C9-C10-N11-C12 60°; C10-N11-C12-C13 -165°; hydrogen bond O5-H···O7 2.22 Å; hydrogen bond N11-H···O5 1.92 Å", "delta_e_ev": 0.000}
{"conformer": "2", "shape": "C2-C3-N4-O5 162°; C3-N4-O5-H23 -123°; C9-C10-N11-C12 63°; C10-N11-C12-C13 -164°", "delta_e_ev": 0.014}
{"conformer": "3", "shape": "C2-C3-N4-O5 -53°; C3-N4-O5-H23 -72°; C9-C10-N11-C12 94°; C10-N11-C12-C13 166°; hydrogen bond O5-H···O7 2.09 Å; hydrogen bond N11-H···O5 1.94 Å", "delta_e_ev": 0.019}
{"conformer": "4", "shape": "C2-C3-N4-O5 163°; C3-N4-O5-H23 -124°; C9-C10-N11-C12 53°; C10-N11-C12-C13 43°", "delta_e_ev": 0.044}
{"conformer": "5", "shape": "C2-C3-N4-O5 178°; C3-N4-O5-H23 -124°; C9-C10-N11-C12 82°; C10-N11-C12-C13 -154°; hydrogen bond N11-H···O7 2.13 Å", "delta_e_ev": 0.071}

**C[C@H]1[C@H](NO)NO[C@@H]1/N=N/c1[nH]ncc1C(=O)Nc1nnsn1**

{"conformer": "1", "shape": "C2-C3-N4-O5 163°; C3-N4-O5-H30 107°; O7-C8-N9-N10 -18°; N9-N10-C11-N12 -10°; C14-C15-C16-O17 -4°; hydrogen bond O5-H···N23 1.95 Å; hydrogen bond N18-H···N10 2.06 Å", "delta_e_ev": 0.000}
{"conformer": "2", "shape": "C2-C3-N4-O5 51°; C3-N4-O5-H30 137°; O7-C8-N9-N10 -50°; N9-N10-C11-N12 -7°; C14-C15-C16-O17 -18°; hydrogen bond N4-H···N10 2.22 Å; hydrogen bond O5-H···N20 2.01 Å; hydrogen bond N18-H···O5 2.04 Å", "delta_e_ev": 0.030}
{"conformer": "3", "shape": "C2-C3-N4-O5 70°; C3-N4-O5-H30 -129°; O7-C8-N9-N10 141°; N9-N10-C11-N12 2°; C14-C15-C16-O17 0°; hydrogen bond N18-H···N10 2.07 Å", "delta_e_ev": 0.092}
{"conformer": "4", "shape": "C2-C3-N4-O5 73°; C3-N4-O5-H30 -118°; O7-C8-N9-N10 2°; N9-N10-C11-N12 -156°; C14-C15-C16-O17 -136°; hydrogen bond O5-H···O17 1.90 Å", "delta_e_ev": 0.173}
{"conformer": "5", "shape": "C2-C3-N4-O5 70°; C3-N4-O5-H30 -130°; O7-C8-N9-N10 145°; N9-N10-C11-N12 3°; C14-C15-C16-O17 2°; hydrogen bond N18-H···N10 2.08 Å", "delta_e_ev": 0.185}